Electron affinities of radicals (computed, isolated molecules, 298.15 K, ±2 kJ/mol)

radical	anion	electron affinity (kJ/mol)
COC(=O)[CH]C(C)(C)NC(C)=O	COC(=O)[CH-]C(C)(C)NC(C)=O	216
COC(=O)CC(C)(C)[N]C(C)=O	COC(=O)CC(C)(C)[N-]C(C)=O	271
[CH2]C(=O)NC(C)(C)CC(=O)OC	[CH2-]C(=O)NC(C)(C)CC(=O)OC	161